# Enthalpies of homolysis (computed, gas phase, 298.15 K, from a machine-learned potential, ±0.6 kcal/mol)

## CC(=O)C1CC(=O)N(C(C)C)C1

| bond | radicals formed | enthalpy of homolysis (kcal/mol) |
| --- | --- | --- |
| C-H | [CH2]C(C)N1CC(C(C)=O)CC1=O + hydrogen atom ([H]) | 102.0 |
| C-H | [CH2]C(=O)C1CC(=O)N(C(C)C)C1 + hydrogen atom ([H]) | 96.2 |
| C-H | CC(=O)C1[CH]C(=O)N(C(C)C)C1 + hydrogen atom ([H]) | 95.0 |
| C-H | C[C](C)N1CC(C(C)=O)CC1=O + hydrogen atom ([H]) | 94.8 |
| C-N | CC(=O)C1C[N]C(=O)C1 + isopropyl radical (C[CH]C) | 94.2 |
| C-H | CC(=O)C1[CH]N(C(C)C)C(=O)C1 + hydrogen atom ([H]) | 91.9 |
| C-H | CC(=O)[C]1CC(=O)N(C(C)C)C1 + hydrogen atom ([H]) | 87.8 |
| C-C | methyl radical ([CH3]) + CC(C)N1CC([C]=O)CC1=O | 85.1 |
| C-C | C[CH]N1CC(C(C)=O)CC1=O + methyl radical ([CH3]) | 83.8 |
| C-C | acetyl radical (C[C]=O) + CC(C)N1C[CH]CC1=O | 80.9 |

## CC(=O)C1CC(=O)N(C(F)(F)F)C1

| bond | radicals formed | enthalpy of homolysis (kcal/mol) |
| --- | --- | --- |
| C-F | CC(=O)C1CC(=O)N([C](F)F)C1 + fluorine atom ([F]) | 125.2 |
| C-N | CC(=O)C1C[N]C(=O)C1 + F[C](F)F | 100.7 |
| C-H | [CH2]C(=O)C1CC(=O)N(C(F)(F)F)C1 + hydrogen atom ([H]) | 96.1 |
| C-H | CC(=O)C1[CH]N(C(F)(F)F)C(=O)C1 + hydrogen atom ([H]) | 95.6 |
| C-H | CC(=O)C1[CH]C(=O)N(C(F)(F)F)C1 + hydrogen atom ([H]) | 95.1 |
| C-H | CC(=O)[C]1CC(=O)N(C(F)(F)F)C1 + hydrogen atom ([H]) | 88.8 |
| C-C | methyl radical ([CH3]) + O=[C]C1CC(=O)N(C(F)(F)F)C1 | 85.9 |
| C-C | acetyl radical (C[C]=O) + O=C1C[CH]CN1C(F)(F)F | 80.5 |